Dissociation curves, calculated (gas phase, molecules kept rigid in the shapes that they have in contact, zero with the same shapes far apart, ±0.1 kcal/mol)

**PCC1CC1 and acetonitrile (CC#N), P···C**

{"distance_angstrom": 3.21, "energy_kcal_per_mol": -2.3}
{"distance_angstrom": 3.41, "energy_kcal_per_mol": -3.7}
{"distance_angstrom": 3.61, "energy_kcal_per_mol": -4.0}
{"distance_angstrom": 3.81, "energy_kcal_per_mol": -3.8}
{"distance_angstrom": 4.01, "energy_kcal_per_mol": -3.4}
{"distance_angstrom": 4.31, "energy_kcal_per_mol": -2.7}
{"distance_angstrom": 4.61, "energy_kcal_per_mol": -2.1}
{"distance_angstrom": 5.11, "energy_kcal_per_mol": -1.4}
{"distance_angstrom": 5.61, "energy_kcal_per_mol": -0.9}
{"distance_angstrom": 6.61, "energy_kcal_per_mol": -0.4}
{"distance_angstrom": 7.61, "energy_kcal_per_mol": -0.2}
{"distance_angstrom": 9.61, "energy_kcal_per_mol": -0.1}

**CC(C)=CCO and dimethyl ether (COC), H···O**

{"distance_angstrom": 1.49, "energy_kcal_per_mol": -2.3}
{"distance_angstrom": 1.69, "energy_kcal_per_mol": -6.4}
{"distance_angstrom": 1.89, "energy_kcal_per_mol": -7.3}
{"distance_angstrom": 2.09, "energy_kcal_per_mol": -6.8}
{"distance_angstrom": 2.29, "energy_kcal_per_mol": -5.9}
{"distance_angstrom": 2.59, "energy_kcal_per_mol": -4.5}
{"distance_angstrom": 2.89, "energy_kcal_per_mol": -3.4}
{"distance_angstrom": 3.39, "energy_kcal_per_mol": -2.1}
{"distance_angstrom": 3.89, "energy_kcal_per_mol": -1.3}
{"distance_angstrom": 4.89, "energy_kcal_per_mol": -0.6}
{"distance_angstrom": 5.89, "energy_kcal_per_mol": -0.3}
{"distance_angstrom": 7.89, "energy_kcal_per_mol": -0.1}

**NCCl and OC=O, N···H**

{"distance_angstrom": 1.42, "energy_kcal_per_mol": -2.8}
{"distance_angstrom": 1.62, "energy_kcal_per_mol": -9.2}
{"distance_angstrom": 1.82, "energy_kcal_per_mol": -10.6}
{"distance_angstrom": 2.02, "energy_kcal_per_mol": -9.9}
{"distance_angstrom": 2.22, "energy_kcal_per_mol": -8.4}
{"distance_angstrom": 2.52, "energy_kcal_per_mol": -6.2}
{"distance_angstrom": 2.82, "energy_kcal_per_mol": -4.4}
{"distance_angstrom": 3.32, "energy_kcal_per_mol": -2.5}
{"distance_angstrom": 3.82, "energy_kcal_per_mol": -1.4}
{"distance_angstrom": 4.82, "energy_kcal_per_mol": -0.5}
{"distance_angstrom": 5.82, "energy_kcal_per_mol": -0.2}
{"distance_angstrom": 7.82, "energy_kcal_per_mol": -0.1}

**CCS(=O)(=O)O and acetone (CC(C)=O), H···O**

{"distance_angstrom": 1.24, "energy_kcal_per_mol": -3.0}
{"distance_angstrom": 1.44, "energy_kcal_per_mol": -12.0}
{"distance_angstrom": 1.64, "energy_kcal_per_mol": -13.8}
{"distance_angstrom": 1.84, "energy_kcal_per_mol": -12.9}
{"distance_angstrom": 2.04, "energy_kcal_per_mol": -11.1}
{"distance_angstrom": 2.34, "energy_kcal_per_mol": -8.2}
{"distance_angstrom": 2.64, "energy_kcal_per_mol": -5.9}
{"distance_angstrom": 3.14, "energy_kcal_per_mol": -3.5}
{"distance_angstrom": 3.64, "energy_kcal_per_mol": -2.1}
{"distance_angstrom": 4.64, "energy_kcal_per_mol": -0.9}
{"distance_angstrom": 5.64, "energy_kcal_per_mol": -0.4}
{"distance_angstrom": 7.64, "energy_kcal_per_mol": -0.1}

**CC(=O)OC[SiH3] and formamide (NC=O), O···H**

{"distance_angstrom": 1.54, "energy_kcal_per_mol": -3.0}
{"distance_angstrom": 1.74, "energy_kcal_per_mol": -7.6}
{"distance_angstrom": 1.94, "energy_kcal_per_mol": -8.7}
{"distance_angstrom": 2.14, "energy_kcal_per_mol": -8.1}
{"distance_angstrom": 2.34, "energy_kcal_per_mol": -7.1}
{"distance_angstrom": 2.64, "energy_kcal_per_mol": -5.4}
{"distance_angstrom": 2.94, "energy_kcal_per_mol": -4.1}
{"distance_angstrom": 3.44, "energy_kcal_per_mol": -2.5}
{"distance_angstrom": 3.94, "energy_kcal_per_mol": -1.6}
{"distance_angstrom": 4.94, "energy_kcal_per_mol": -0.8}
{"distance_angstrom": 5.94, "energy_kcal_per_mol": -0.4}
{"distance_angstrom": 7.94, "energy_kcal_per_mol": -0.2}

**methanol (CO) and trimethylamine (CN(C)C), H···N**

{"distance_angstrom": 1.47, "energy_kcal_per_mol": -2.5}
{"distance_angstrom": 1.67, "energy_kcal_per_mol": -7.3}
{"distance_angstrom": 1.87, "energy_kcal_per_mol": -8.4}
{"distance_angstrom": 2.07, "energy_kcal_per_mol": -7.9}
{"distance_angstrom": 2.27, "energy_kcal_per_mol": -6.8}
{"distance_angstrom": 2.57, "energy_kcal_per_mol": -5.1}
{"distance_angstrom": 2.87, "energy_kcal_per_mol": -3.7}
{"distance_angstrom": 3.37, "energy_kcal_per_mol": -2.1}
{"distance_angstrom": 3.87, "energy_kcal_per_mol": -1.3}
{"distance_angstrom": 4.87, "energy_kcal_per_mol": -0.5}
{"distance_angstrom": 5.87, "energy_kcal_per_mol": -0.3}
{"distance_angstrom": 7.87, "energy_kcal_per_mol": -0.1}